**Geometry, computed (isolated molecules, Å, at the energy minimum)**

COC(=O)c1cc(C[C@H]2CC[C@@H]3CCC[C@H]3N2)ccc1SC, C18H25NO2S

47
C18H25NO2S
C -0.1540 -1.1844 2.9314
H 2.4257 0.2268 4.5147
C 1.4798 2.8816 -3.7632
H 1.1936 3.8237 -4.2268
C -1.5455 -0.4550 1.0742
H -0.1755 -1.0346 -1.2306
H -1.4977 1.8473 3.5741
H 2.5674 2.8674 -3.7209
H -1.8754 -1.7404 -2.8303
C 1.1136 -4.5068 3.7820
H 1.7132 1.8548 4.2821
O 1.8411 -2.0106 3.9770
S 0.1456 0.3188 5.2759
C -0.6236 -0.3224 -3.8945
C 0.8636 2.7573 -2.3475
C 0.9432 1.6701 -4.5714
C 1.7882 0.9940 4.9418
C -0.7247 -1.4050 1.6798
C -1.8110 0.7226 1.7694
H 1.5764 2.9878 -1.5565
H 0.2529 -0.9762 -3.8382
H -0.5220 -2.3390 1.1719
H 0.6133 1.9464 -5.5713
C -1.6092 -0.6826 -2.7809
N -0.6591 1.0285 -1.3151
H -2.3936 -1.7285 -0.4142
C -0.1834 1.1157 -3.7073
C 0.7646 -2.2231 3.4791
O 0.2606 -3.4564 3.3114
H -2.4530 1.4709 1.3229
H -0.3089 1.2248 -0.3838
H 0.0082 3.4249 -2.2340
H 0.5669 -5.4255 3.6041
H 1.3175 -4.3773 4.8416
H -1.0605 1.7676 -3.7977
H -1.0812 -0.4809 -4.8726
H 1.7220 0.9128 -4.6833
C -1.2668 0.9423 3.0300
C -0.4224 0.0058 3.6255
H -2.5289 -0.1048 -2.9094
C -2.0826 -0.6869 -0.3102
C -1.0499 -0.3792 -1.3933
C 0.3613 1.3241 -2.3037
H 1.2302 0.6489 -2.1899
H 2.0534 -4.5040 3.2356
H -2.9562 -0.0558 -0.4816
H 2.1826 1.3141 5.9039

Rotational constants (GHz): 0.428, 0.119, 0.110

COC(=O)C[C@H](Cc1ccccc1)C(=O)NCF, C13H16FNO3

34
C13H16FNO3
C 0.9459 -2.8381 0.5905
H -3.3739 3.7390 1.3159
C 0.8347 -0.4606 -0.1875
F 1.0232 3.3516 -2.2130
H -1.4621 -0.0572 1.8756
H 1.3074 -2.1898 -1.4064
H 1.3100 -4.8928 2.1755
N 1.4704 1.8747 -0.4858
C -1.8143 1.7619 -0.9550
C 1.4693 -1.8253 -0.3928
C -0.6374 -0.4574 -0.6562
H 2.8556 2.6789 -1.7547
O 0.2710 -2.5923 1.5607
H 2.0969 3.8319 -0.5979
H -1.0933 -1.3828 -0.3028
O 2.3280 0.3213 -1.9001
C -2.4520 1.8465 1.7476
C 1.6200 0.5890 -0.9503
C -1.4289 0.7082 -0.1288
C -2.5121 2.8500 -0.4381
O 1.3459 -4.0749 0.2667
H -0.1577 -5.1463 1.2180
C -2.8319 2.8950 0.9138
H -1.5511 1.7406 -2.0044
H 1.3399 -6.0196 0.7901
H 0.7388 2.0438 0.1849
H 0.8509 -0.2195 0.8772
C 1.9454 2.9711 -1.2423
C 0.9270 -5.0966 1.1791
H -2.7020 1.8727 2.7989
H -2.7992 3.6617 -1.0914
H 2.5518 -1.7747 -0.2682
H -0.6608 -0.4716 -1.7477
C -1.7554 0.7614 1.2291

Rotational constants (GHz): 0.569, 0.263, 0.194